## Bonds broken and formed (calculated, isolated molecules, 298.15 K, bond dissociation enthalpies in kJ/mol, machine-learned potential, ±1.8 kJ/mol)

CC(C)C=O + hydrogen bromide, Br -> CC(C)(Br)C=O + hydrogen, [H][H]; broken C-H in CC(C)C=O 359, Br-H in hydrogen bromide, Br 365; formed C-Br in CC(C)(Br)C=O 243, H-H in hydrogen, [H][H] 435; ΔH 724 - 678 = 46 kJ/mol

Oc1nnon1 + water, O -> hydrogen peroxide, OO + c1nnon1; broken O-C in Oc1nnon1 510, O-H in water, O 496; formed O-O in hydrogen peroxide, OO 210, C-H in c1nnon1 515; ΔH 1006 - 725 = 281 kJ/mol